Tautomeric equilibria, computed (isolated molecules, 298.15 K, ±0.4 kcal/mol):

tautomer A: tautomer B | ΔH (A to B) (kcal/mol) | ΔG (A to B) (kcal/mol)
c1[nH]nc2c1NCC2: c1n[nH]c2c1NCC2 | 2.5 | 2.5